Geometry, calculated (gas phase, Å, at the energy minimum)

C=C(C)CSSCc1ccc(F)cc1, C11H13FS2:

27
C=C(C)CSSCc1ccc(F)cc1
S -1.073 -2.298 -0.072
S -1.619 -1.090 1.460
F 3.545 2.263 0.072
H -4.034 -0.016 0.097
C 1.802 -0.692 -1.035
C 0.712 -2.568 0.230
H -0.491 1.084 -1.662
H -3.944 1.685 0.524
C 1.932 -0.695 1.363
C 2.619 0.516 1.337
C 2.882 1.096 0.111
H 2.947 1.004 2.242
C 2.490 0.513 -1.083
H -4.151 1.216 -1.169
C -3.660 0.953 -0.235
H 1.003 -3.258 -0.563
H 0.823 -3.073 1.187
H 1.470 -1.153 -1.956
H -0.296 0.757 0.637
H -1.665 1.227 1.661
H -2.140 1.349 -2.464
C 1.514 -1.307 0.184
C -1.568 1.127 -1.574
C -1.358 0.607 0.814
H 1.709 -1.160 2.313
C -2.171 0.915 -0.401
H 2.723 0.999 -2.019

Rotational constants (GHz): 0.771, 0.385, 0.318

C=C(C)CSSCc1ccc([N+](=O)[O-])cc1, C11H13NO2S2:

29
C=C(C)CSSCc1ccc([N+](=O)[O-])cc1
S 0.125 1.821 -2.149
C 0.872 -1.493 -1.907
C 0.154 0.835 2.579
H 1.987 -1.024 -3.675
S 1.916 1.074 -1.568
O -0.229 -0.983 4.547
N -1.098 -0.965 3.687
H -0.956 -1.575 -0.863
H 1.136 -2.574 -3.740
C -0.946 -0.005 2.587
H -1.396 3.159 -0.974
H 1.146 2.397 1.499
H 0.255 3.495 -0.425
C 1.521 -0.592 -0.908
H 0.879 0.774 3.375
C -1.915 0.031 1.593
C 0.290 1.738 1.531
C 1.692 -1.898 -3.094
H 0.916 -0.482 -0.012
C -0.656 1.791 0.508
H -2.489 0.963 -0.244
C -0.389 -1.891 -1.728
H 2.609 -2.397 -2.777
C -1.759 0.933 0.553
H -2.759 -0.638 1.645
H -0.877 -2.544 -2.439
H 2.508 -0.965 -0.621
O -2.083 -1.688 3.675
C -0.456 2.705 -0.656

Rotational constants (GHz): 0.669, 0.268, 0.231

C=C(C)CSSCc1ccncc1, C10H13NS2:

26
C=C(C)CSSCc1ccncc1
H 1.916 -3.428 -0.139
C 0.297 2.009 1.377
C 1.495 -0.010 -1.724
C 1.778 -2.458 -0.599
H 0.074 -0.524 0.948
C 0.582 -2.153 -1.242
C -1.872 1.850 2.587
C 0.424 -0.896 -1.815
S -2.239 -0.516 0.243
C -0.851 -0.158 1.387
H -1.474 -1.363 -2.697
H -0.701 0.089 -3.355
H 3.493 0.263 -0.988
N 2.805 -1.612 -0.501
H -1.987 1.294 3.519
C 2.650 -0.411 -1.068
H -1.690 2.894 2.828
C -0.752 1.283 1.770
H -2.818 1.774 2.050
H -1.099 -0.780 2.251
H -0.217 -2.880 -1.280
H 1.425 0.985 -2.143
S -1.851 0.621 -1.388
C -0.867 -0.496 -2.449
H 0.388 3.053 1.644
H 1.090 1.569 0.786

Rotational constants (GHz): 0.885, 0.484, 0.403

C=CCCSSCCC#N, C7H11NS2:

21
C=CCCSSCCC#N
H -2.175 -2.357 -0.584
H -2.404 -1.872 1.097
H -3.049 -0.063 -0.435
H -0.352 1.925 -0.883
H 3.093 -0.412 0.954
H -1.294 -0.617 -2.310
S -0.120 -2.223 0.489
C 2.258 0.123 0.503
C -1.982 -0.228 -0.253
H -1.699 0.446 0.557
C -1.826 -1.675 0.196
C 1.147 0.344 1.524
C 2.729 1.403 -0.025
H 1.878 -0.475 -0.325
H 0.061 1.371 -2.591
H 0.362 0.962 1.100
C -1.211 0.095 -1.495
N 3.066 2.435 -0.422
S 0.447 -1.208 2.154
H 1.532 0.844 2.414
C -0.461 1.183 -1.664

Rotational constants (GHz): 1.182, 0.739, 0.517